Deprotonation enthalpies of OCCCC1CC1 (calculated, isolated molecules, 298.15 K, from a machine-learned potential, ±0.4 kcal/mol)

| ion formed | atom | deprotonation enthalpy (kcal/mol) |
| --- | --- | --- |
| [O-]CCCC1CC1 | O | 374.2 |